Calculated tautomers (isolated molecules, 298.15 K, machine-learned potential, ±1.2 kJ/mol):

tautomer A	tautomer B	ΔH (A to B) (kJ/mol)	ΔG (A to B) (kJ/mol)	B at equilibrium (%)
CCC(C)=NO	CCC(C)N=O	72.2	71.5	<1
CCCC=NO	CCCCN=O	64.6	63.2	<1